# Conformers of CCN1[C@@H]2C[C@@H](S)C[C@H]2[C@@H]2[C@@H](C)[C@@H](NC)[C@@H](NN)S[C@@H]21, computed (gas phase, atoms numbered as in the SMILES, hydrogens last, from a machine-learned potential, ±0.4 kJ/mol)

| conformer | shape | energy above the lowest (kJ/mol) |
| --- | --- | --- |
| 1 | C1-C2-N3-C4 69°; C5-C6-S7-H30 62°; C11-C13-N14-C15 -139°; C13-C16-N17-N18 87°; C16-N17-N18-H46 -70° | 0.0 |
| 2 | C1-C2-N3-C4 -58°; C5-C6-S7-H30 64°; C11-C13-N14-C15 -120°; C13-C16-N17-N18 82°; C16-N17-N18-H46 -168° | 5.7 |
| 3 | C1-C2-N3-C4 169°; C5-C6-S7-H30 173°; C11-C13-N14-C15 -158°; C13-C16-N17-N18 -163°; C16-N17-N18-H46 36°; C9 on C10 axial; C12 on C11 axial; N14 on C13 equatorial; N17 on C16 axial; N3 on C20 equatorial | 6.0 |
| 4 | C1-C2-N3-C4 65°; C5-C6-S7-H30 63°; C11-C13-N14-C15 -73°; C13-C16-N17-N18 -167°; C16-N17-N18-H46 36°; C9 on C10 axial; C12 on C11 axial; N14 on C13 equatorial; N17 on C16 axial; N3 on C20 equatorial | 16.5 |
| 5 | C1-C2-N3-C4 174°; C5-C6-S7-H30 62°; C11-C13-N14-C15 49°; C13-C16-N17-N18 -162°; C16-N17-N18-H46 38° | 18.7 |